# Proton affinities (computed, gas phase, 298.15 K, from a machine-learned potential, ±0.02 eV)

## CC#CCSSCCc1ccccc1

ion formed,atom,proton affinity (eV)
CC#CC[SH+]SCCc1ccccc1,S,8.786
CC#CCS[SH+]CCc1ccccc1,S,8.691

## CC#CCSSCS(C)(=O)=O

ion formed,atom,proton affinity (eV)
CC#CCSSCS(C)(=O)=[OH+],O,8.764
CC#CC[SH+]SCS(C)(=O)=O,S,8.472
CC#CCS[SH+]CS(C)(=O)=O,S,8.408

## CC#CCSSC[N+](=O)[O-]

ion formed,atom,proton affinity (eV)
CC#CC[SH+]SC[N+](=O)[O-],S,8.164
CC#CCS[SH+]C[N+](=O)[O-],S,7.897